Torsional profiles (computed, isolated molecules, the rest relaxed at each angle, atoms numbered as in the SMILES, hydrogens last, ±0.1 kcal/mol)

**N#C/C=C/C(F)F**

C3-C4-C5-F6 angle (degrees): torsional energy (kcal/mol)
-150: 0.7
-120: 0.0
-90: 1.0
-60: 1.9
-30: 0.6
0: 0.0
30: 0.6
60: 1.9
90: 1.0
120: 0.0
150: 0.7
180: 1.9

**CO[C@@H]1C=C(C)C1**

C1-O2-C3-C4 angle (degrees): torsional energy (kcal/mol)
-150: 1.7
-120: 2.3
-90: 0.7
-60: 0.6
-30: 2.7
0: 3.2
30: 1.2
60: 1.4
90: 3.8
120: 5.1
150: 2.0
180: 0.0

**CCCc1cccc([SiH3])c1**

C2-C3-C4-C5 angle (degrees): torsional energy (kcal/mol)
-150: 1.1
-120: 0.4
-90: 0.0
-60: 0.4
-30: 1.1
0: 1.1
30: 1.1
60: 0.4
90: 0.0
120: 0.4
150: 1.1
180: 1.1

**[C-]#[N+]Cc1ccccc1**

N2-C3-C4-C5 angle (degrees): torsional energy (kcal/mol)
-150: 0.2
-120: 0.5
-90: 0.7
-60: 0.5
-30: 0.2
0: 0.0
30: 0.2
60: 0.5
90: 0.7
120: 0.5
150: 0.2
180: 0.0

**C1=C(c2cccs2)CC1**

C1-C2-C3-C4 angle (degrees): torsional energy (kcal/mol)
-150: 0.8
-120: 3.1
-90: 4.3
-60: 3.0
-30: 1.4
0: 0.8
30: 1.4
60: 3.0
90: 4.3
120: 3.1
150: 0.8
180: 0.0

**CS[C@@H]1CN1**

C1-S2-C3-C4 angle (degrees): torsional energy (kcal/mol)
-150: 3.9
-120: 3.2
-90: 1.8
-60: 1.9
-30: 3.4
0: 3.4
30: 3.5
60: 4.5
90: 4.8
120: 1.7
150: 0.0
180: 1.5